Isomers of C6H10O2 (computed, gas phase, 298.15 K, machine-learned potential, ±1.5 kJ/mol):

| isomer | relative enthalpy (kJ/mol) |
| --- | --- |
| O=C1CCCC[C@H]1O | 0 |
| CC(=O)[C@H]1CCCO1 | 57 |
| C=C(C)[C@H](O)C(C)=O | 66 |
| COC(=O)C1CCC1 | 74 |
| OC[C@H]1CC[C@H]2O[C@@H]12 | 129 |
| C=C(C)/C=C/OCO | 145 |
| C=CCO[C@H]1CCO1 | 216 |
| C#C[C@H](O)CCOC | 253 |